**Bonds broken and formed (computed, isolated molecules, 298.15 K, bond dissociation enthalpies in kJ/mol, machine-learned potential, ±3 kJ/mol)**

CS(=O)COS(=O)(=O)c1ccccc1 + chloromethane (CCl) → COS(=O)(=O)c1ccccc1 + CS(=O)CCl: ΔH -0.3 kJ/mol
  broken: O-C in CS(=O)COS(=O)(=O)c1ccccc1 354.2, C-Cl in chloromethane (CCl) 349.7
  formed: O-C in COS(=O)(=O)c1ccccc1 363.2, C-Cl in CS(=O)CCl 341.0